**Conformers, calculated (isolated molecules, atoms numbered as in the SMILES, hydrogens last, ±0.4 kJ/mol)**

CN(C)CS(=O)(=O)NC[N+](=O)[O-]:

conformer  shape                                                                                        energy above the lowest (kJ/mol)
1          C1-N2-C4-S5 -86°; N2-C4-S5-O6 -174°; C4-S5-N8-C9 70°; S5-N8-C9-N10 -95°; N8-C9-N10-O11 161°  0.0
2          C1-N2-C4-S5 -88°; N2-C4-S5-O6 -168°; C4-S5-N8-C9 -74°; S5-N8-C9-N10 87°; N8-C9-N10-O11 65°   11.0
3          C1-N2-C4-S5 -92°; N2-C4-S5-O6 -173°; C4-S5-N8-C9 97°; S5-N8-C9-N10 78°; N8-C9-N10-O11 20°    13.3
4          C1-N2-C4-S5 -66°; N2-C4-S5-O6 71°; C4-S5-N8-C9 -85°; S5-N8-C9-N10 91°; N8-C9-N10-O11 2°      13.9
5          C1-N2-C4-S5 66°; N2-C4-S5-O6 65°; C4-S5-N8-C9 -108°; S5-N8-C9-N10 -78°; N8-C9-N10-O11 -15°   18.2

CCC(=O)C(=O)CO:

conformer  shape                                                                                                   energy above the lowest (kJ/mol)
1          C1-C2-C3-O4 0°; C2-C3-C5-O6 1°; C3-C5-C7-O8 -180°; C5-C7-O8-H16 -1°; hydrogen bond O8-H···O6 2.07 Å     0.0
2          C1-C2-C3-O4 -101°; C2-C3-C5-O6 6°; C3-C5-C7-O8 -180°; C5-C7-O8-H16 0°; hydrogen bond O8-H···O6 2.07 Å   3.8
3          C1-C2-C3-O4 1°; C2-C3-C5-O6 -17°; C3-C5-C7-O8 -45°; C5-C7-O8-H16 67°; hydrogen bond O8-H···O4 2.13 Å    8.3
4          C1-C2-C3-O4 109°; C2-C3-C5-O6 -19°; C3-C5-C7-O8 -45°; C5-C7-O8-H16 67°; hydrogen bond O8-H···O4 2.14 Å  11.4
5          C1-C2-C3-O4 92°; C2-C3-C5-O6 9°; C3-C5-C7-O8 47°; C5-C7-O8-H16 -65°; hydrogen bond O8-H···O4 2.11 Å     12.6